Reaction enthalpies from bond strengths (calculated, isolated molecules, 298.15 K, bond dissociation enthalpies in kJ/mol, machine-learned potential, ±1.8 kJ/mol)

CCC=NO + BrBr -> Br + ON=CCCBr: ΔH -41.7 kJ/mol
  broken: H-C in CCC=NO 426.0, Br-Br in BrBr 192.5
  formed: H-Br in Br 364.7, C-Br in ON=CCCBr 295.5